Reaction thermochemistry (computed, gas phase, 298.15 K, machine-learned potential, ±3 kJ/mol)

| reaction | type | ΔH (kJ/mol) |
| --- | --- | --- |
| COC1CCCC(c2ccccc2)N1 + ClCl ⇌ COC1CCCC(c2ccc(Cl)cc2)N1 + Cl | chlorination of the aromatic ring | -124 |
| COC1CCCC(c2ccccc2)N1 + ClCl ⇌ ClCOC1CCCC(c2ccccc2)N1 + Cl | chlorination of a saturated carbon | -137 |
| COC1CCCC(c2ccccc2)N1 + O[N+](=O)[O-] ⇌ COC1CCCC(c2ccccc2[N+](=O)[O-])N1 + O | nitration of the aromatic ring with nitric acid | -112 |
| COC1CCCC(c2ccccc2)N1 + ClCl ⇌ COC1CCCC(c2ccccc2Cl)N1 + Cl | chlorination of the aromatic ring | -112 |
| O=C(O)C1CN(C2CC2)CCO1 + CO ⇌ COC(=O)C1CN(C2CC2)CCO1 + O | esterification with methanol | -14 |
| O=C(O)C1CN(C2CC2)CCO1 + [H][H] ⇌ CC(C)N1CCOC(C(=O)O)C1 | opening of the three-membered ring with hydrogen | -148 |
| O=C(O)C1CN(C2CC2)CCO1 + [H][H] ⇌ CCCN1CCOC(C(=O)O)C1 | opening of the three-membered ring with hydrogen | -145 |
| O=C(O)C1CN(C2CC2)CCO1 + C ⇌ CC1CN(C2CC2)CCO1 + O=CO | exchange of groups with methane | 25 |
| CC(=O)c1cccc(CS(C)(=O)=O)c1 + O[N+](=O)[O-] ⇌ CC(=O)c1cc(CS(C)(=O)=O)cc([N+](=O)[O-])c1 + O | nitration of the aromatic ring with nitric acid | -119 |
| CC(=O)c1cccc(CS(C)(=O)=O)c1 + C#N ⇌ CC(O)(C#N)c1cccc(CS(C)(=O)=O)c1 | addition of hydrogen cyanide to the carbonyl group | -32 |
| CC(=O)c1cccc(CS(C)(=O)=O)c1 + ClCl ⇌ CS(=O)(=O)Cc1cccc(C(=O)CCl)c1 + Cl | chlorination of a saturated carbon | -100 |
| CC(=O)c1cccc(CS(C)(=O)=O)c1 + ClCl ⇌ CC(=O)c1ccc(Cl)c(CS(C)(=O)=O)c1 + Cl | chlorination of the aromatic ring | -123 |
| CC(=O)OC(C)S(C)(=O)=O + O ⇌ CC(=O)O + CC(O)S(C)(=O)=O | hydrolysis of the C(=O)-O bond | -2 |
| CC(=O)OC(C)S(C)(=O)=O + ClCl ⇌ CC(=O)OC(CCl)S(C)(=O)=O + Cl | chlorination of a saturated carbon | -107 |
| CC(=O)OC(C)S(C)(=O)=O + ClCl ⇌ CC(OC(=O)CCl)S(C)(=O)=O + Cl | chlorination of a saturated carbon | -93 |
| CC(=O)OC(C)S(C)(=O)=O + C ⇌ CC + CC(OC=O)S(C)(=O)=O | exchange of groups with methane | 45 |
| C=CCNC(=O)Nc1ccc(F)cc1 + O ⇌ CC(O)CNC(=O)Nc1ccc(F)cc1 | addition of water to the C=C bond | -61 |
| C=CCNC(=O)Nc1ccc(F)cc1 + O ⇌ C=CCNC(=O)O + Nc1ccc(F)cc1 | hydrolysis of the C(=O)-N bond | -1 |
| C=CCNC(=O)Nc1ccc(F)cc1 + ClCl ⇌ C=CC(Cl)NC(=O)Nc1ccc(F)cc1 + Cl | chlorination of a saturated carbon | -129 |
| C=CCNC(=O)Nc1ccc(F)cc1 + O[N+](=O)[O-] ⇌ C=CCNC(=O)Nc1ccc(F)c([N+](=O)[O-])c1 + O | nitration of the aromatic ring with nitric acid | -99 |
| OCC[SiH2]CC1CO1 ⇌ C=C[SiH2]CC1CO1 + O | loss of water | 54 |
| OCC[SiH2]CC1CO1 + C ⇌ CC[SiH2]CC1CO1 + CO | exchange of groups with methane | 39 |
| OCC[SiH2]CC1CO1 + O ⇌ OCC[SiH2]CC(O)CO | opening of the epoxide with water | -83 |
| OCC[SiH2]CC1CO1 ⇌ O=CC[SiH2]CC1CO1 + [H][H] | loss of hydrogen from the alcohol | 73 |
| CN(CC#N)N=O + C ⇌ C#N + CCN(C)N=O | exchange of groups with methane | 14 |
| CN(CC#N)N=O + C ⇌ CC#N + CN(C)N=O | exchange of groups with methane | -12 |
| CN(CC#N)N=O + O ⇌ CN(CC(N)=O)N=O | addition of water to the C≡N bond | -97 |
| CN(CC#N)N=O + ClCl ⇌ CN(N=O)C(Cl)C#N + Cl | chlorination of a saturated carbon | -104 |
| COCC(C)C(=O)O + CO ⇌ COCC(C)C(=O)OC + O | esterification with methanol | -21 |
| COCC(C)C(=O)O + CN ⇌ CNC(=O)C(C)COC + O | condensation of the acid with methylamine | -33 |
| COCC(C)C(=O)O + C ⇌ CC + COCCC(=O)O | exchange of groups with methane | 16 |
| COCC(C)C(=O)O ⇌ CCCOC + O=C=O | loss of carbon dioxide | -25 |